Geometry and vibrations (computed, gas phase, Å, at the energy minimum)

**CC(=O)/N=C/C(F)F, C4H5F2NO**

Frequencies (harmonic, cm-1): 35, 92, 110, 116, 154, 303, 379, 429, 480, 592, 626, 650, 861, 968, 1011, 1065, 1110, 1135, 1175, 1238, 1332, 1382, 1401, 1420, 1476, 1483, 1731, 1787, 3058, 3089, 3131, 3136, 3179
Zero-point energy: 2.488 eV
Entropy at 298.15 K (vibrations below 60 cm^-1 counted as 60): 386.0 J/(mol K)
Rotational constants (GHz): 4.877, 0.947, 0.838

13
C4H5F2NO
C -0.2246 -2.3536 -0.0875
C 0.7024 -1.1802 -0.1790
O 1.8982 -1.2288 -0.0426
N 0.0393 0.0338 -0.5259
C 0.2273 1.0217 0.2433
C -0.4111 2.3374 -0.0868
F 0.5380 3.3032 -0.0800
F -1.3087 2.6481 0.8821
H -1.0300 -2.1376 0.6132
H 0.3271 -3.2324 0.2269
H -0.6803 -2.5227 -1.0616
H 0.8352 0.9838 1.1488
H -0.9127 2.3274 -1.0510

**CN(C)c1nc(F)c[nH]1, C5H8FN3**

Frequencies (harmonic, cm-1): 54, 144, 179, 196, 236, 286, 324, 373, 418, 429, 558, 593, 625, 687, 725, 743, 946, 1026, 1043, 1086, 1100, 1130, 1177, 1222, 1278, 1298, 1357, 1408, 1449, 1474, 1494, 1498, 1511, 1513, 1521, 1634, 1656, 2986, 3002, 3082, 3106, 3135, 3169, 3308, 3700
Zero-point energy: 3.712 eV
Entropy at 298.15 K (vibrations below 60 cm^-1 counted as 60): 382.9 J/(mol K)
Rotational constants (GHz): 3.862, 1.103, 0.873

17
C5H8FN3
C -0.1553 -0.1721 -1.9636
N 0.5750 0.2869 -0.8011
C 0.9742 1.6838 -0.8422
C 0.1090 -0.1422 0.4213
N 0.3505 0.4519 1.5736
C -0.2247 -0.3648 2.4918
F -0.1637 -0.0511 3.7776
C -0.8318 -1.4485 1.9489
N -0.6167 -1.2795 0.5802
H 0.3475 0.1959 -2.8540
H -1.1948 0.1772 -1.9781
H -0.1465 -1.2602 -2.0179
H 0.1117 2.3587 -0.8240
H 1.5976 1.9008 0.0180
H 1.5412 1.8519 -1.7549
H -1.3849 -2.2677 2.3631
H -0.8883 -1.9210 -0.1387

**NS(=O)(=O)[C@@]1(Cl)[C@@H](C(F)(F)F)[C@@]2(Br)CC(F)(F)[C@@H]21, C7H6BrClF5NO2S**

Frequencies (harmonic, cm-1): 62, 72, 76, 78, 104, 116, 122, 153, 161, 202, 211, 223, 244, 265, 269, 302, 310, 371, 383, 434, 462, 464, 480, 511, 526, 532, 565, 586, 618, 669, 681, 702, 724, 803, 823, 889, 905, 927, 959, 975, 1000, 1073, 1074, 1092, 1116, 1137, 1166, 1195, 1209, 1213, 1226, 1240, 1284, 1294, 1305, 1372, 1440, 1465, 1498, 1588, 3002, 3102, 3138, 3184, 3548, 3673
Zero-point energy: 3.880 eV
Entropy at 298.15 K (vibrations below 60 cm^-1 counted as 60): 561.6 J/(mol K)
Rotational constants (GHz): 0.366, 0.252, 0.230

24
C7H6BrClF5NO2S
N -2.6070 1.9785 0.4444
S -1.0496 2.0991 0.0218
O -0.9553 3.0617 -1.0155
O -0.3032 2.1860 1.2314
C -0.6274 0.4853 -0.7047
Cl -1.7343 0.2232 -2.0519
C 0.9009 0.1688 -1.1132
C 2.0540 0.9664 -0.5326
F 3.1856 0.4893 -1.0665
F 1.9736 2.2556 -0.8323
F 2.1752 0.8497 0.7919
C 0.6987 -1.2559 -0.4768
Br 0.2334 -2.4766 -1.9330
C 1.0069 -2.1569 0.7651
C -0.5225 -1.9709 1.1423
F -1.3234 -2.9375 0.6840
F -0.7948 -1.8220 2.4497
C -0.4135 -0.6598 0.3248
H -2.7877 1.3852 1.2396
H -3.2525 1.8846 -0.3248
H 1.0394 0.1632 -2.1903
H 1.6278 -1.6666 1.5103
H 1.3318 -3.1720 0.5645
H 0.1440 -0.0787 1.0718

**NS(=O)(=O)[C@@]1(Cl)[C@@H](C(F)(F)F)[C@]2(Br)CC(F)(F)[C@@H]21, C7H6BrClF5NO2S**

Frequencies (harmonic, cm-1): 42, 74, 84, 96, 99, 106, 130, 163, 182, 190, 207, 222, 249, 259, 271, 284, 309, 339, 373, 405, 411, 434, 469, 499, 523, 534, 557, 575, 615, 647, 682, 717, 760, 820, 879, 924, 935, 944, 958, 993, 1034, 1064, 1075, 1100, 1134, 1161, 1173, 1187, 1200, 1211, 1218, 1250, 1274, 1299, 1328, 1346, 1420, 1431, 1469, 1579, 3073, 3094, 3152, 3166, 3565, 3693
Zero-point energy: 3.884 eV
Entropy at 298.15 K (vibrations below 60 cm^-1 counted as 60): 561.0 J/(mol K)
Rotational constants (GHz): 0.326, 0.306, 0.238

24
C7H6BrClF5NO2S
N 2.6981 1.0223 -1.0968
S 1.1500 1.4836 -1.1817
O 0.8642 2.3653 -0.1016
O 0.8406 1.8252 -2.5272
C 0.2356 -0.0549 -0.8502
Cl 0.6345 -1.1764 -2.1507
C 0.2854 -0.6613 0.5762
C 1.4972 -0.6331 1.4797
F 2.4705 -1.3886 0.9605
F 1.1625 -1.1607 2.6617
F 2.0113 0.5712 1.7113
C -1.0465 0.0589 0.9341
Br -1.0541 1.3993 2.2874
C -2.2625 -0.8839 0.9298
C -2.3327 -0.7263 -0.5918
F -3.5108 -0.2411 -1.0351
F -2.0812 -1.8523 -1.2855
C -1.2308 0.3617 -0.5969
H 3.1763 1.0108 -1.9828
H 3.2025 1.4121 -0.3169
H 0.0766 -1.7269 0.4650
H -3.1306 -0.4318 1.4009
H -2.1012 -1.8923 1.3017
H -1.5549 1.3193 -0.9913

**NS(=O)(=O)[C@@]1(Cl)[C@H](C(F)(F)F)[C@@]2(Br)CC(F)(F)[C@H]21, C7H6BrClF5NO2S**

Frequencies (harmonic, cm-1): 39, 78, 89, 101, 113, 126, 145, 166, 185, 195, 213, 225, 237, 265, 278, 294, 317, 339, 367, 395, 429, 452, 482, 499, 518, 533, 560, 570, 632, 644, 676, 715, 800, 843, 878, 889, 933, 940, 969, 983, 1027, 1042, 1074, 1094, 1143, 1169, 1179, 1200, 1204, 1215, 1223, 1243, 1269, 1287, 1318, 1348, 1394, 1424, 1464, 1576, 3102, 3110, 3163, 3184, 3557, 3684
Zero-point energy: 3.894 eV
Entropy at 298.15 K (vibrations below 60 cm^-1 counted as 60): 554.8 J/(mol K)
Rotational constants (GHz): 0.383, 0.286, 0.200

24
C7H6BrClF5NO2S
N 1.4923 1.5242 -2.0768
S 1.8112 0.5924 -0.7908
O 2.9164 -0.2433 -1.1056
O 1.7914 1.3779 0.4014
C 0.3314 -0.4513 -0.6940
Cl 0.3736 -1.5618 -2.0626
C 0.1721 -1.0795 0.7289
C 0.2569 -2.5840 0.8712
F 1.4754 -3.0025 0.5278
F -0.6276 -3.2585 0.1440
F 0.0606 -2.9135 2.1523
C -1.1966 -0.3668 0.8591
Br -2.7462 -1.3374 1.4122
C -1.1077 1.0739 1.4425
C -1.2921 1.6008 0.0223
F -2.5864 1.9441 -0.2000
F -0.5515 2.6504 -0.3863
C -1.0727 0.2133 -0.5912
H 2.1767 1.4375 -2.8109
H 1.1968 2.4601 -1.8464
H 0.9079 -0.6864 1.4292
H -1.9090 1.3478 2.1204
H -0.1328 1.3118 1.8568
H -1.7401 -0.0493 -1.4036